Bond dissociation enthalpy by substituent (calculated, isolated molecules, 298.15 K, from a machine-learned potential, ±2 kJ/mol):

substituent        molecule          product                    bond dissociation enthalpy (kJ/mol)
methoxy            COC(CO)CC(F)F     COC([CH]O)CC(F)F + [H]     394.3
formyl             O=CC(CO)CC(F)F    O=CC([CH]O)CC(F)F + [H]    398.1
hydroxy            OCC(O)CC(F)F      O[CH]C(O)CC(F)F + [H]      399.2
cyclopropyl        OCC(CC(F)F)C1CC1  O[CH]C(CC(F)F)C1CC1 + [H]  401.1
dimethylphosphino  CP(C)C(CO)CC(F)F  CP(C)C([CH]O)CC(F)F + [H]  386.2
H                  OCCCC(F)F         O[CH]CCC(F)F + [H]         397.1

substituent  molecule                           product                                    bond dissociation enthalpy (kJ/mol)
phenyl       C#Cc1ccc2nc(-c3ccccc3)[nH]c2c1     C#Cc1[c]c2[nH]c(-c3ccccc3)nc2cc1 + [H]     479.9
vinyl        C#Cc1ccc2nc(C=C)[nH]c2c1           C#Cc1[c]c2[nH]c(C=C)nc2cc1 + [H]           480.1
ethyl        C#Cc1ccc2nc(CC)[nH]c2c1            C#Cc1[c]c2[nH]c(CC)nc2cc1 + [H]            479.3
nitro        C#Cc1ccc2nc([N+](=O)[O-])[nH]c2c1  C#Cc1[c]c2[nH]c([N+](=O)[O-])nc2cc1 + [H]  483.6
acetamido    C#Cc1ccc2nc(NC(C)=O)[nH]c2c1       C#Cc1[c]c2[nH]c(NC(C)=O)nc2cc1 + [H]       481.2
bromo        C#Cc1ccc2nc(Br)[nH]c2c1            C#Cc1[c]c2[nH]c(Br)nc2cc1 + [H]            481.5
carbamoyl    C#Cc1ccc2nc(C(N)=O)[nH]c2c1        C#Cc1[c]c2[nH]c(C(N)=O)nc2cc1 + [H]        482.0
benzyl       C#Cc1ccc2nc(Cc3ccccc3)[nH]c2c1     C#Cc1[c]c2[nH]c(Cc3ccccc3)nc2cc1 + [H]     479.9

substituent      molecule                      product                                bond dissociation enthalpy (kJ/mol)
trifluoromethyl  [N-]=[N+]=NC(=O)CCCCC(F)(F)F  [N-]=[N+]=NC(=O)CC[CH]CC(F)(F)F + [H]  418.7
H                CCCCC(=O)N=[N+]=[N-]          C[CH]CCC(=O)N=[N+]=[N-] + [H]          413.5
methoxycarbonyl  COC(=O)CCCCC(=O)N=[N+]=[N-]   COC(=O)C[CH]CCC(=O)N=[N+]=[N-] + [H]   411.0
methoxy          COCCCCC(=O)N=[N+]=[N-]        COC[CH]CCC(=O)N=[N+]=[N-] + [H]        419.6
formyl           [N-]=[N+]=NC(=O)CCCCC=O       [N-]=[N+]=NC(=O)CC[CH]CC=O + [H]       418.0
dimethylamino    CN(C)CCCCC(=O)N=[N+]=[N-]     CN(C)C[CH]CCC(=O)N=[N+]=[N-] + [H]     412.6
carbamoyl        [N-]=[N+]=NC(=O)CCCCC(N)=O    [N-]=[N+]=NC(=O)CC[CH]CC(N)=O + [H]    407.4
cyano            N#CCCCCC(=O)N=[N+]=[N-]       N#CC[CH]CCC(=O)N=[N+]=[N-] + [H]       418.5